## Calculated isomers (isolated molecules, 298.15 K)

### C6H8N2O (±0.4 kcal/mol)

isomer	enthalpy above the lowest of these (kcal/mol)
NCc1cccc(O)n1	0.0
Nc1cccc(CO)n1	0.3
COc1cccc(N)n1	2.7
NCc1ccc(O)nc1	2.9
CCc1c[nH]c(C=O)n1	4.5
Nc1ccc(CO)nc1	7.3

### C7H9NO4 (±0.2 kcal/mol)

isomer	enthalpy above the lowest of these (kcal/mol)
CC(=O)O/C=C/C=N/CC(=O)O	0.0
CC(=O)O/C=C\C=N\CC(=O)O	0.5
CC(=O)O/C=C/C=N\CC(=O)O	1.4
CC(=O)O/C=C\C=N/CC(=O)O	2.1

### C11H15N3O2 (±0.3 kcal/mol)

isomer	enthalpy above the lowest of these (kcal/mol)
CO/C(CC(N)=O)=N/Cc1ccc(N)cc1	0.0
CO/C(CC(N)=O)=N\Cc1ccc(N)cc1	2.6

### C8H12O3 (±0.2 kcal/mol)

isomer	enthalpy above the lowest of these (kcal/mol)
C=CCC/C(O)=C/C(=O)OC	0.0
C=CCC/C(O)=C\C(=O)OC	8.1

### C8H10O (±0.19 kcal/mol)

isomer	enthalpy above the lowest of these (kcal/mol)
C#C[C@@H]1C=CCC[C@H]1O	0.0
C#C[C@@H]1C=CCC[C@@H]1O	0.4

### C15H27N3O2S2 (±0.3 kcal/mol)

isomer	enthalpy above the lowest of these (kcal/mol)
O=C(N[C@@H]1CCCCOC1)[C@@H]1NCCC[C@@H]2SCSC[C@@H]2N1	0.0
O=C(N[C@@H]1CCCCOC1)[C@@H]1NCCC[C@H]2SCSC[C@H]2N1	0.2
O=C(N[C@@H]1CCCCOC1)[C@@H]1NCCC[C@@H]2SCSC[C@H]2N1	1.3
O=C(N[C@@H]1CCCCOC1)[C@@H]1NCCC[C@H]2SCSC[C@@H]2N1	2.0

### C4H9NO4 (±0.4 kcal/mol)

isomer	enthalpy above the lowest of these (kcal/mol)
COCNC(=O)OCO	0.0
CON(CCO)C(=O)O	35.9
C[C@@H](CCO)O[N+](=O)[O-]	92.1

### C14H24 (±0.2 kcal/mol)

isomer	enthalpy above the lowest of these (kcal/mol)
C1CC[C@@H]2C[C@@H]3CCC[C@@H]3CC[C@H]2C1	0.0
C1CC[C@@H]2C[C@H]3CCC[C@@H]3CC[C@H]2C1	1.6
C1CC[C@@H]2C[C@@H]3CCC[C@@H]3CC[C@@H]2C1	2.3
C1CC[C@@H]2C[C@H]3CCC[C@@H]3CC[C@@H]2C1	4.1